Geometry and vibrations of COC/N=C/C=C/OC(F)(F)F, C6H8F3NO2 (computed, isolated molecules, Å, at the energy minimum)

20
C6H8F3NO2
N -0.83 1.26 -0.90
C -1.21 0.77 -2.18
H -0.76 1.41 -2.94
H -2.38 -0.95 -3.76
O -0.85 -0.57 -2.41
H 0.04 -0.55 -0.37
H -0.06 1.96 1.50
C -0.21 0.48 -0.10
F 2.15 0.30 5.21
C 1.91 -0.28 4.05
H -0.84 -0.41 -4.48
H -2.30 0.87 -2.27
C -1.29 -1.01 -3.68
F 3.07 -0.58 3.47
H -0.98 -2.05 -3.79
F 1.27 -1.43 4.26
C 0.82 0.14 2.05
H 1.09 -0.88 1.82
C 0.18 0.95 1.21
O 1.18 0.58 3.31

Harmonic vibrations (cm^-1): 23, 44, 55, 78, 118, 147, 156, 224, 240, 279, 291, 363, 398, 449, 456, 500, 626, 642, 658, 718, 831, 906, 954, 976, 1007, 1068, 1100, 1151, 1174, 1185, 1191, 1214, 1233, 1241, 1291, 1298, 1327, 1359, 1402, 1423, 1482, 1503, 1506, 1521, 1690, 1724, 2988, 3002, 3019, 3058, 3100, 3147, 3209, 3210
Zero-point energy: 383 kJ/mol
Entropy at 298.15 K (vibrations below 60 cm^-1 counted as 60): 472.3 J/(mol K)
Rotational constants (GHz): 2.817, 0.259, 0.248